Heats of reaction (computed, gas phase, 298.15 K, from a machine-learned potential, ±3 kJ/mol):

reaction                                                                                            type                                heat of reaction (kJ/mol)  ΔG (kJ/mol)
COC(=O)C1CCC(C2CC2)CC1 + methane, C → CC1CCC(C2CC2)CC1 + methyl formate, COC=O                      exchange of groups with methane     37.1                       28.7
COC(=O)C1CCC(Cl)CC1 → COC(=O)C1CC=CCC1 + hydrogen chloride, Cl                                      loss of hydrogen chloride           67.8                       21.7
COC(=O)C1CCC(F)CC1 + methane, C → CC1CCC(F)CC1 + methyl formate, COC=O                              exchange of groups with methane     35.5                       27.8
COC(=O)C1CCC(N(C)C)CC1 + chlorine, ClCl → COC(=O)C1(Cl)CCC(N(C)C)CC1 + hydrogen chloride, Cl        chlorination of a saturated carbon  -122.5                     -118.4
COC(=O)C1CCC(NC(C)=O)CC1 + chlorine, ClCl → COC(=O)C1(Cl)CCC(NC(C)=O)CC1 + hydrogen chloride, Cl    chlorination of a saturated carbon  -123.7                     -119.0
COC(=O)C1CCC(c2ccccc2)CC1 + chlorine, ClCl → COC(=O)C1(Cl)CCC(c2ccccc2)CC1 + hydrogen chloride, Cl  chlorination of a saturated carbon  -122.9                     -118.6
COC1CCC(C=O)CC1 + chlorine, ClCl → COC1(Cl)CCC(C=O)CC1 + hydrogen chloride, Cl                      chlorination of a saturated carbon  -150.2                     -144.3
COC1CCC(Cl)CC1 + chlorine, ClCl → COC1CCC(Cl)C(Cl)C1 + hydrogen chloride, Cl                        chlorination of a saturated carbon  -124.0                     -121.3